**Conformers (calculated, isolated molecules, atoms numbered as in the SMILES, hydrogens last, machine-learned potential, ±0.1 kcal/mol)**

C[Si](C)(C)COCCF:

conformer	shape	relative energy (kcal/mol)
1	C1-Si2-C5-O6 60°; Si2-C5-O6-C7 179°; C5-O6-C7-C8 176°; O6-C7-C8-F9 -72°	0.00
2	C1-Si2-C5-O6 63°; Si2-C5-O6-C7 -173°; C5-O6-C7-C8 -78°; O6-C7-C8-F9 76°	0.79
3	C1-Si2-C5-O6 -60°; Si2-C5-O6-C7 180°; C5-O6-C7-C8 -77°; O6-C7-C8-F9 -67°	1.15
4	C1-Si2-C5-O6 180°; Si2-C5-O6-C7 -98°; C5-O6-C7-C8 179°; O6-C7-C8-F9 179°	2.67
5	C1-Si2-C5-O6 61°; Si2-C5-O6-C7 -98°; C5-O6-C7-C8 -87°; O6-C7-C8-F9 73°	2.79

CCC(=O)/N=C\O:

conformer	shape	relative energy (kcal/mol)
1	C1-C2-C3-O4 -1°; C2-C3-N5-C6 179°; N5-C6-O7-H14 0°; hydrogen bond O7-H···O4 1.64 Å	0.00
2	C1-C2-C3-O4 -113°; C2-C3-N5-C6 -178°; N5-C6-O7-H14 0°; hydrogen bond O7-H···O4 1.63 Å	0.73

C=C[C@H](C#CC)OC/C=C/c1ccco1:

conformer	shape	relative energy (kcal/mol)
1	C1-C2-C3-C4 -5°; C2-C3-O7-C8 -167°; C3-O7-C8-C9 -177°; O7-C8-C9-C10 3°; C9-C10-C11-C12 -179°	0.00
2	C1-C2-C3-C4 -3°; C2-C3-O7-C8 68°; C3-O7-C8-C9 -178°; O7-C8-C9-C10 1°; C9-C10-C11-C12 -179°	0.11
3	C1-C2-C3-C4 128°; C2-C3-O7-C8 -163°; C3-O7-C8-C9 80°; O7-C8-C9-C10 8°; C9-C10-C11-C12 179°	0.27
4	C1-C2-C3-C4 -116°; C2-C3-O7-C8 -174°; C3-O7-C8-C9 180°; O7-C8-C9-C10 0°; C9-C10-C11-C12 -180°	0.33
5	C1-C2-C3-C4 -1°; C2-C3-O7-C8 67°; C3-O7-C8-C9 175°; O7-C8-C9-C10 126°; C9-C10-C11-C12 -179°	0.61